**Computed bonds broken and formed (gas phase, 298.15 K, bond dissociation enthalpies in kcal/mol, ±0.5 kcal/mol)**

O=C1CC(Br)CN1O + hydrogen, [H][H] → O=C1CC(Br)CN1 + water, O; broken N-O in O=C1CC(Br)CN1O 69.0, H-H in hydrogen, [H][H] 104.1; formed N-H in O=C1CC(Br)CN1 108.3, O-H in water, O 118.6; ΔH 173.1 - 226.9 = -53.8 kcal/mol

O=C1CC(O)CN1S + hydrogen sulfide, S → O=C1CC(S)CN1S + water, O; broken C-O in O=C1CC(O)CN1S 93.7, S-H in hydrogen sulfide, S 90.9; formed C-S in O=C1CC(S)CN1S 72.3, O-H in water, O 118.6; ΔH 184.6 - 190.9 = -6.3 kcal/mol